Computed reaction thermochemistry (isolated molecules, 298.15 K, ±0.04 eV)

reaction: reaction enthalpy (eV); ΔG (eV)
O=C1NC(=O)C(c2ccco2)C1B(O)O + ClCl ⇌ O=C1NC(=O)C(Cl)(c2ccco2)C1B(O)O + Cl: -1.050; -0.995
COC(=O)N1CCN(C#N)CC1 + ClCl ⇌ COC(=O)N1CCN(C#N)C(Cl)C1 + Cl: -1.328; -1.294
O=S(=O)(Nc1ccccc1)C1CCC2CCCCC2C1 + O[N+](=O)[O-] ⇌ O=[N+]([O-])c1cccc(NS(=O)(=O)C2CCC3CCCCC3C2)c1 + O: -1.131; -1.054
CCc1cc(NC(C)=O)ccc1C#N + O ⇌ CC(=O)O + CCc1cc(N)ccc1C#N: 0.018; -0.040
CC(=O)Oc1ccc2cccc(C)c2c1 + ClCl ⇌ CC(=O)Oc1ccc2c(Cl)ccc(C)c2c1 + Cl: -1.261; -1.233
COc1cccc2ccc(CO)cc12 + ClCl ⇌ OCc1ccc2cccc(OCCl)c2c1 + Cl: -1.184; -1.168